Calculated conformers (gas phase, atoms numbered as in the SMILES, hydrogens last, machine-learned potential, ±0.4 kJ/mol):

CN/C=C(/N)[C@H]1O[C@@H](O)[C@H](NC)[C@H]1NC(C)=O:

{"conformer": "1", "shape": "C1-N2-C3-C4 -158°; C3-C4-N5-H23 -15°; C3-C4-C6-O7 159°; O7-C8-O9-H27 -49°; C8-C10-N11-C12 170°; hydrogen bond N2-H···O17 2.07 Å; hydrogen bond N14-H···O9 2.28 Å", "energy_above_the_lowest_kj_per_mol": 0.00}
{"conformer": "2", "shape": "C1-N2-C3-C4 143°; C3-C4-N5-H23 9°; C3-C4-C6-O7 -13°; O7-C8-O9-H27 -58°; C8-C10-N11-C12 81°; hydrogen bond N2-H···O7 2.02 Å; hydrogen bond N5-H···O17 2.11 Å; hydrogen bond N14-H···O9 2.20 Å", "energy_above_the_lowest_kj_per_mol": 9.58}
{"conformer": "3", "shape": "C1-N2-C3-C4 152°; C3-C4-N5-H23 -134°; C3-C4-C6-O7 139°; O7-C8-O9-H27 -68°; C8-C10-N11-C12 69°", "energy_above_the_lowest_kj_per_mol": 13.24}
{"conformer": "4", "shape": "C1-N2-C3-C4 159°; C3-C4-N5-H23 -134°; C3-C4-C6-O7 -41°; O7-C8-O9-H27 -72°; C8-C10-N11-C12 77°; hydrogen bond N2-H···O7 2.09 Å", "energy_above_the_lowest_kj_per_mol": 15.70}
{"conformer": "5", "shape": "C1-N2-C3-C4 159°; C3-C4-N5-H23 -135°; C3-C4-C6-O7 -41°; O7-C8-O9-H27 -70°; C8-C10-N11-C12 164°; hydrogen bond N2-H···O7 2.09 Å", "energy_above_the_lowest_kj_per_mol": 15.77}

CN/C=C(/c1nccc2c1CNCN2)C(C)C:

{"conformer": "1", "shape": "C1-N2-C3-C4 -153°; C3-C4-C5-N6 -125°; C3-C4-C15-C16 -149°", "energy_above_the_lowest_kj_per_mol": 0.00}
{"conformer": "2", "shape": "C1-N2-C3-C4 153°; C3-C4-C5-N6 114°; C3-C4-C15-C16 -85°", "energy_above_the_lowest_kj_per_mol": 4.49}
{"conformer": "3", "shape": "C1-N2-C3-C4 -147°; C3-C4-C5-N6 -115°; C3-C4-C15-C16 146°", "energy_above_the_lowest_kj_per_mol": 6.36}
{"conformer": "4", "shape": "C1-N2-C3-C4 -151°; C3-C4-C5-N6 -75°; C3-C4-C15-C16 -72°", "energy_above_the_lowest_kj_per_mol": 11.29}

CN/C=C(\c1nccc2c1CNCN2)C(C)C:

{"conformer": "1", "shape": "C1-N2-C3-C4 148°; C3-C4-C5-N6 -117°; C3-C4-C15-C16 7°", "energy_above_the_lowest_kj_per_mol": 0.00}
{"conformer": "2", "shape": "C1-N2-C3-C4 150°; C3-C4-C5-N6 -116°; C3-C4-C15-C16 -134°", "energy_above_the_lowest_kj_per_mol": 3.32}
{"conformer": "3", "shape": "C1-N2-C3-C4 -152°; C3-C4-C5-N6 91°; C3-C4-C15-C16 9°", "energy_above_the_lowest_kj_per_mol": 5.45}
{"conformer": "4", "shape": "C1-N2-C3-C4 31°; C3-C4-C5-N6 -121°; C3-C4-C15-C16 -133°", "energy_above_the_lowest_kj_per_mol": 7.39}

CN/C=C/[C@](C)(F)[P@](CCl)c1ccccc1:

{"conformer": "1", "shape": "C1-N2-C3-C4 11°; C3-C4-C5-C6 128°; C4-C5-P8-C9 55°; C5-P8-C9-Cl10 -172°; C5-P8-C11-C12 -96°", "energy_above_the_lowest_kj_per_mol": 0.00}
{"conformer": "2", "shape": "C1-N2-C3-C4 -12°; C3-C4-C5-C6 -13°; C4-C5-P8-C9 156°; C5-P8-C9-Cl10 -175°; C5-P8-C11-C12 -121°", "energy_above_the_lowest_kj_per_mol": 1.08}
{"conformer": "3", "shape": "C1-N2-C3-C4 -12°; C3-C4-C5-C6 -29°; C4-C5-P8-C9 45°; C5-P8-C9-Cl10 -175°; C5-P8-C11-C12 -101°", "energy_above_the_lowest_kj_per_mol": 4.03}
{"conformer": "4", "shape": "C1-N2-C3-C4 -12°; C3-C4-C5-C6 -8°; C4-C5-P8-C9 -70°; C5-P8-C9-Cl10 178°; C5-P8-C11-C12 -76°", "energy_above_the_lowest_kj_per_mol": 5.53}
{"conformer": "5", "shape": "C1-N2-C3-C4 -13°; C3-C4-C5-C6 139°; C4-C5-P8-C9 -179°; C5-P8-C9-Cl10 -46°; C5-P8-C11-C12 -123°", "energy_above_the_lowest_kj_per_mol": 7.65}

CN/C=C\[C@](C)(F)[P@@](CCl)c1ccccc1:

{"conformer": "1", "shape": "C1-N2-C3-C4 161°; C3-C4-C5-C6 143°; C4-C5-P8-C9 -48°; C5-P8-C9-Cl10 176°; C5-P8-C11-C12 89°", "energy_above_the_lowest_kj_per_mol": 0.00}
{"conformer": "2", "shape": "C1-N2-C3-C4 153°; C3-C4-C5-C6 136°; C4-C5-P8-C9 72°; C5-P8-C9-Cl10 177°; C5-P8-C11-C12 -61°", "energy_above_the_lowest_kj_per_mol": 0.25}
{"conformer": "3", "shape": "C1-N2-C3-C4 -154°; C3-C4-C5-C6 -73°; C4-C5-P8-C9 62°; C5-P8-C9-Cl10 -102°; C5-P8-C11-C12 -67°", "energy_above_the_lowest_kj_per_mol": 2.77}
{"conformer": "4", "shape": "C1-N2-C3-C4 151°; C3-C4-C5-C6 135°; C4-C5-P8-C9 73°; C5-P8-C9-Cl10 -96°; C5-P8-C11-C12 115°", "energy_above_the_lowest_kj_per_mol": 4.49}
{"conformer": "5", "shape": "C1-N2-C3-C4 154°; C3-C4-C5-C6 147°; C4-C5-P8-C9 -74°; C5-P8-C9-Cl10 42°; C5-P8-C11-C12 -77°", "energy_above_the_lowest_kj_per_mol": 4.55}

CN/C=C/[C@H]1[C@@H](Br)C[C@H]1C#Cc1cn[nH]n1:

{"conformer": "1", "shape": "C1-N2-C3-C4 12°; C3-C4-C5-C6 134°", "energy_above_the_lowest_kj_per_mol": 0.00}
{"conformer": "2", "shape": "C1-N2-C3-C4 144°; C3-C4-C5-C6 150°", "energy_above_the_lowest_kj_per_mol": 5.95}
{"conformer": "3", "shape": "C1-N2-C3-C4 144°; C3-C4-C5-C6 136°", "energy_above_the_lowest_kj_per_mol": 6.72}
{"conformer": "4", "shape": "C1-N2-C3-C4 -13°; C3-C4-C5-C6 -61°", "energy_above_the_lowest_kj_per_mol": 11.12}